Conformers (calculated, isolated molecules, atoms numbered as in the SMILES, hydrogens last, ±0.4 kJ/mol)

**CC(=O)OCC(=O)OCN**

| conformer | shape | ΔE (kJ/mol) |
| --- | --- | --- |
| 1 | C1-C2-O4-C5 175°; C2-O4-C5-C6 -73°; O4-C5-C6-O7 -7°; C5-C6-O8-C9 180°; C6-O8-C9-N10 176° | 0.00 |
| 2 | C1-C2-O4-C5 -176°; C2-O4-C5-C6 73°; O4-C5-C6-O7 5°; C5-C6-O8-C9 -180°; C6-O8-C9-N10 179° | 1.72 |
| 3 | C1-C2-O4-C5 -176°; C2-O4-C5-C6 72°; O4-C5-C6-O7 -174°; C5-C6-O8-C9 -178°; C6-O8-C9-N10 176° | 2.79 |
| 4 | C1-C2-O4-C5 180°; C2-O4-C5-C6 165°; O4-C5-C6-O7 155°; C5-C6-O8-C9 -178°; C6-O8-C9-N10 -179° | 11.26 |

**C#C[C@@H]1C[C@@](CO)(CCc2cc(CCO)[nH]n2)[C@H]1S**

| conformer | shape | ΔE (kJ/mol) |
| --- | --- | --- |
| 1 | C4-C5-C6-O7 -139°; C5-C6-O7-H26 -58°; C4-C5-C8-C9 -166°; C5-C8-C9-C10 -70°; C8-C9-C10-C11 -83°; hydrogen bond O7-H···N17 1.86 Å | 0.00 |
| 2 | C4-C5-C6-O7 -151°; C5-C6-O7-H26 -93°; C4-C5-C8-C9 175°; C5-C8-C9-C10 97°; C8-C9-C10-C11 84°; hydrogen bond O7-H···N17 1.85 Å; hydrogen bond N16-H···O15 2.17 Å | 5.05 |
| 3 | C4-C5-C6-O7 -55°; C5-C6-O7-H26 77°; C4-C5-C8-C9 -74°; C5-C8-C9-C10 170°; C8-C9-C10-C11 65°; hydrogen bond N16-H···O15 2.23 Å | 6.42 |
| 4 | C4-C5-C6-O7 57°; C5-C6-O7-H26 91°; C4-C5-C8-C9 -68°; C5-C8-C9-C10 -104°; C8-C9-C10-C11 -91°; hydrogen bond O7-H···N17 1.86 Å | 12.74 |
| 5 | C4-C5-C6-O7 69°; C5-C6-O7-H26 -179°; C4-C5-C8-C9 35°; C5-C8-C9-C10 172°; C8-C9-C10-C11 71°; hydrogen bond N16-H···O15 2.20 Å | 14.70 |

**C#C[C@@H]1C[C@](CO)(CCc2cc(CCO)[nH]n2)[C@@H]1S**

| conformer | shape | ΔE (kJ/mol) |
| --- | --- | --- |
| 1 | C4-C5-C6-O7 140°; C5-C6-O7-H26 33°; C4-C5-C8-C9 175°; C5-C8-C9-C10 66°; C8-C9-C10-C11 90°; hydrogen bond O7-H···N17 1.88 Å; hydrogen bond N16-H···O15 2.23 Å | 0.00 |
| 2 | C4-C5-C6-O7 146°; C5-C6-O7-H26 91°; C4-C5-C8-C9 -176°; C5-C8-C9-C10 -91°; C8-C9-C10-C11 -74°; hydrogen bond O7-H···N17 1.86 Å; hydrogen bond N16-H···O15 2.20 Å | 4.31 |
| 3 | C4-C5-C6-O7 -72°; C5-C6-O7-H26 -78°; C4-C5-C8-C9 -176°; C5-C8-C9-C10 -81°; C8-C9-C10-C11 -56°; hydrogen bond N16-H···O15 2.16 Å | 12.25 |
| 4 | C4-C5-C6-O7 150°; C5-C6-O7-H26 92°; C4-C5-C8-C9 -172°; C5-C8-C9-C10 -99°; C8-C9-C10-C11 -88°; hydrogen bond O7-H···N17 1.86 Å | 12.31 |
| 5 | C4-C5-C6-O7 42°; C5-C6-O7-H26 167°; C4-C5-C8-C9 171°; C5-C8-C9-C10 64°; C8-C9-C10-C11 91°; hydrogen bond N16-H···O15 2.16 Å | 13.81 |